## Bond dissociation enthalpies (computed, gas phase, 298.15 K, machine-learned potential, ±2 kJ/mol)

### Cc1ccc(C=CC2CC2)cc1

bond	radicals formed	bond dissociation enthalpy (kJ/mol)
C-C	Cc1cc[c]cc1 + [CH]=CC1CC1	485.7
C-H	Cc1c[c]c(C=CC2CC2)cc1 + [H] (hydrogen atom)	471.5
C-H	Cc1[c]cc(C=CC2CC2)cc1 + [H] (hydrogen atom)	470.3
C-C	[CH]=Cc1ccc(C)cc1 + [CH]1CC1	460.2
C-H	Cc1ccc(C=CC2[CH]C2)cc1 + [H] (hydrogen atom)	454.1
C-H	Cc1ccc(C=[C]C2CC2)cc1 + [H] (hydrogen atom)	444.6
C-C	[CH3] (methyl radical) + [c]1ccc(C=CC2CC2)cc1	432.9
C-H	Cc1ccc([C]=CC2CC2)cc1 + [H] (hydrogen atom)	432.4
C-H	Cc1ccc(C=C[C]2CC2)cc1 + [H] (hydrogen atom)	376.5
C-H	[CH2]c1ccc(C=CC2CC2)cc1 + [H] (hydrogen atom)	368.1

### Cc1ccc(C=CC2CCC2)cc1

bond	radicals formed	bond dissociation enthalpy (kJ/mol)
C-C	Cc1cc[c]cc1 + [CH]=CC1CCC1	489.8
C-H	Cc1[c]cc(C=CC2CCC2)cc1 + [H] (hydrogen atom)	469.7
C-H	Cc1c[c]c(C=CC2CCC2)cc1 + [H] (hydrogen atom)	467.5
C-H	Cc1ccc(C=[C]C2CCC2)cc1 + [H] (hydrogen atom)	449.4
C-H	Cc1ccc([C]=CC2CCC2)cc1 + [H] (hydrogen atom)	435.1
C-C	[CH3] (methyl radical) + [c]1ccc(C=CC2CCC2)cc1	432.7
C-C	[CH]=Cc1ccc(C)cc1 + [CH]1CCC1	428.2
C-H	Cc1ccc(C=CC2[CH]CC2)cc1 + [H] (hydrogen atom)	420.7
C-H	Cc1ccc(C=CC2C[CH]C2)cc1 + [H] (hydrogen atom)	419.6
C-H	[CH2]c1ccc(C=CC2CCC2)cc1 + [H] (hydrogen atom)	370.0
C-H	Cc1ccc(C=C[C]2CCC2)cc1 + [H] (hydrogen atom)	335.6

### Cc1ccc(C=CCCl)cc1

bond	radicals formed	bond dissociation enthalpy (kJ/mol)
C-C	Cc1cc[c]cc1 + [CH]=CCCl	492.2
C-H	Cc1[c]cc(C=CCCl)cc1 + [H] (hydrogen atom)	471.0
C-H	Cc1c[c]c(C=CCCl)cc1 + [H] (hydrogen atom)	468.6
C-H	Cc1ccc(C=[C]CCl)cc1 + [H] (hydrogen atom)	453.6
C-H	Cc1ccc([C]=CCCl)cc1 + [H] (hydrogen atom)	436.4
C-C	[CH3] (methyl radical) + ClCC=Cc1cc[c]cc1	433.7
C-C	[CH]=Cc1ccc(C)cc1 + [CH2]Cl	416.3
C-H	[CH2]c1ccc(C=CCCl)cc1 + [H] (hydrogen atom)	368.4
C-H	Cc1ccc(C=C[CH]Cl)cc1 + [H] (hydrogen atom)	334.1
C-Cl	[CH2]C=Cc1ccc(C)cc1 + [Cl] (chlorine atom)	272.6